**Calculated bonds broken and formed (isolated molecules, 298.15 K, bond dissociation enthalpies in kcal/mol, machine-learned potential, ±0.5 kcal/mol)**

CC#CCC=S + OO → OC=S + CC#CCO; broken C-C in CC#CCC=S 72.3, O-O in OO 50.1; formed C-O in OC=S 104.1, C-O in CC#CCO 80.6; ΔH 122.4 - 184.7 = -62.3 kcal/mol